## Calculated enthalpies of homolysis (gas phase, 298.15 K, some bonds left out, from a machine-learned potential, ±0.02 eV)

### CC(C)(C)c1ccccc1C(N)=O

| bond | radicals formed | enthalpy of homolysis (eV) |
| --- | --- | --- |
| C-C | [CH3] + C[C](C)c1ccccc1C(N)=O | 3.245 |
| C-C | C[C](C)C + NC(=O)c1[c]cccc1 | 3.956 |
| C-C | CC(C)(C)c1[c]cccc1 + N[C]=O | 4.076 |
| C-N | CC(C)(C)c1ccccc1[C]=O + [NH2] | 4.118 |
| C-H | [CH2]C(C)(C)c1ccccc1C(N)=O + [H] | 4.357 |
| C-H | CC(C)(C)c1[c]cccc1C(N)=O + [H] | 4.778 |
| C-H | CC(C)(C)c1ccc[c]c1C(N)=O + [H] | 4.853 |
| N-H | CC(C)(C)c1ccccc1C([NH])=O + [H] | 4.874 |
| C-H | CC(C)(C)c1c[c]ccc1C(N)=O + [H] | 4.877 |
| C-H | CC(C)(C)c1cc[c]cc1C(N)=O + [H] | 4.906 |

### NC(O)([SiH3])Cc1ccc(Cl)cc1

| bond | radicals formed | enthalpy of homolysis (eV) |
| --- | --- | --- |
| C-C | N[C](O)[SiH3] + [CH2]c1ccc(Cl)cc1 | 2.946 |
| C-Si | N[C](O)Cc1ccc(Cl)cc1 + [SiH3] | 3.247 |
| C-N | [NH2] + O[C]([SiH3])Cc1ccc(Cl)cc1 | 3.538 |
| C-O | N[C]([SiH3])Cc1ccc(Cl)cc1 + [OH] | 3.729 |
| C-H | NC(O)([SiH3])[CH]c1ccc(Cl)cc1 + [H] | 3.851 |
| Si-H | NC(O)([SiH2])Cc1ccc(Cl)cc1 + [H] | 4.034 |
| C-Cl | NC(O)([SiH3])Cc1cc[c]cc1 + [Cl] | 4.203 |
| N-H | [NH]C(O)([SiH3])Cc1ccc(Cl)cc1 + [H] | 4.247 |
| C-C | [CH2]C(N)(O)[SiH3] + Clc1cc[c]cc1 | 4.475 |
| C-H | NC(O)([SiH3])Cc1[c]cc(Cl)cc1 + [H] | 4.882 |
| C-H | NC(O)([SiH3])Cc1c[c]c(Cl)cc1 + [H] | 4.960 |

### CC(=O)Nc1ncccc1[SiH3]

| bond | radicals formed | enthalpy of homolysis (eV) |
| --- | --- | --- |
| C-N | C[C]=O + [NH]c1ncccc1[SiH3] | 3.678 |
| C-C | [CH3] + O=[C]Nc1ncccc1[SiH3] | 3.803 |
| Si-H | CC(=O)Nc1ncccc1[SiH2] + [H] | 3.949 |
| C-H | [CH2]C(=O)Nc1ncccc1[SiH3] + [H] | 4.252 |
| C-Si | CC(=O)Nc1[c]cccn1 + [SiH3] | 4.294 |
| N-H | CC(=O)[N]c1ncccc1[SiH3] + [H] | 4.326 |
| C-H | CC(=O)Nc1n[c]ccc1[SiH3] + [H] | 4.678 |
| C-N | CC([NH])=O + [SiH3]c1[c]nccc1 | 4.761 |
| C-H | CC(=O)Nc1ncc[c]c1[SiH3] + [H] | 4.816 |
| C-H | CC(=O)Nc1nc[c]cc1[SiH3] + [H] | 4.947 |

### C#CC1CNC1=O

| bond | radicals formed | enthalpy of homolysis (eV) |
| --- | --- | --- |
| C-H | C#C[C]1CNC1=O + [H] | 3.858 |
| C-H | C#CC1[CH]NC1=O + [H] | 4.281 |
| N-H | C#CC1C[N]C1=O + [H] | 4.712 |
| C-C | [C]#C + O=C1[CH]CN1 | 5.380 |
| C-H | [C]#CC1CNC1=O + [H] | 5.792 |

### CC(=O)Nc1ccnc(C=Nc2nncs2)c1

| bond | radicals formed | enthalpy of homolysis (eV) |
| --- | --- | --- |
| C-N | C[C]=O + [NH]c1ccnc(C=Nc2nncs2)c1 | 3.797 |
| C-C | [CH3] + O=[C]Nc1ccnc(C=Nc2nncs2)c1 | 3.856 |
| C-N | CC(=O)Nc1ccnc(C=[N])c1 + [c]1nncs1 | 4.120 |
| C-H | [CH2]C(=O)Nc1ccnc(C=Nc2nncs2)c1 + [H] | 4.251 |
| N-H | CC(=O)[N]c1ccnc(C=Nc2nncs2)c1 + [H] | 4.421 |
| C-H | CC(=O)Nc1ccnc([C]=Nc2nncs2)c1 + [H] | 4.557 |
| C-C | CC(=O)Nc1c[c]ncc1 + [CH]=Nc1nncs1 | 4.673 |
| C-H | CC(=O)Nc1c[c]nc(C=Nc2nncs2)c1 + [H] | 4.694 |
| C-N | CC([NH])=O + [c]1ccnc(C=Nc2nncs2)c1 | 4.817 |
| C-H | CC(=O)Nc1ccnc(C=Nc2nn[c]s2)c1 + [H] | 4.904 |
| C-H | CC(=O)Nc1[c]cnc(C=Nc2nncs2)c1 + [H] | 4.951 |
| C-H | CC(=O)Nc1[c]c(C=Nc2nncs2)ncc1 + [H] | 4.980 |

### N#Cc1ccc(CO)[nH]1

| bond | radicals formed | enthalpy of homolysis (eV) |
| --- | --- | --- |
| C-O | [CH2]c1ccc(C#N)[nH]1 + [OH] | 3.441 |
| C-H | N#Cc1ccc([CH]O)[nH]1 + [H] | 3.578 |
| N-H | N#CC1=CC=C(CO)[N]1 + [H] | 4.032 |
| O-H | N#Cc1ccc(C[O])[nH]1 + [H] | 4.576 |
| C-C | N#Cc1cc[c][nH]1 + [CH2]O | 4.694 |
| C-H | N#Cc1c[c]c(CO)[nH]1 + [H] | 5.207 |
| C-H | N#Cc1[c]cc(CO)[nH]1 + [H] | 5.225 |
| C-C | [C]#N + OCc1cc[c][nH]1 | 6.118 |